Conformers, computed (gas phase, atoms numbered as in the SMILES, hydrogens last, ±0.4 kJ/mol)

**CC/C(C)=C/c1ccccc1**

conformer	shape	energy above the lowest (kJ/mol)
1	C1-C2-C3-C4 62°; C3-C5-C6-C7 -42°	0.00
2	C1-C2-C3-C4 178°; C3-C5-C6-C7 139°	0.79
3	C1-C2-C3-C4 -179°; C3-C5-C6-C7 90°	5.92

**CC/C(C)=C\c1ccccc1**

conformer	shape	energy above the lowest (kJ/mol)
1	C1-C2-C3-C4 72°; C3-C5-C6-C7 43°	0.00
2	C1-C2-C3-C4 51°; C3-C5-C6-C7 134°	2.89
3	C1-C2-C3-C4 -54°; C3-C5-C6-C7 -130°	3.05

**CC/C(C)=C/c1ccncc1**

conformer	shape	energy above the lowest (kJ/mol)
1	C1-C2-C3-C4 61°; C3-C5-C6-C7 142°	0.00
2	C1-C2-C3-C4 -180°; C3-C5-C6-C7 -90°	6.22

**CC/C(C)=C\c1ccncc1**

conformer	shape	energy above the lowest (kJ/mol)
1	C1-C2-C3-C4 75°; C3-C5-C6-C7 41°	0.00
2	C1-C2-C3-C4 -52°; C3-C5-C6-C7 -134°	3.08
3	C1-C2-C3-C4 179°; C3-C5-C6-C7 91°	18.14

**CC/C=C(/C)C#N**

conformer	shape	energy above the lowest (kJ/mol)
1	C1-C2-C3-C4 115°	0.00
2	C1-C2-C3-C4 0°	11.28

**CC/C=C(/C)C(C)=O**

conformer	shape	energy above the lowest (kJ/mol)
1	C1-C2-C3-C4 97°; C3-C4-C6-C7 151°	0.00
2	C1-C2-C3-C4 -142°; C3-C4-C6-C7 152°	1.82
3	C1-C2-C3-C4 115°; C3-C4-C6-C7 87°	12.92